**Calculated reaction enthalpies from bond strengths (isolated molecules, 298.15 K, bond dissociation enthalpies in kJ/mol, machine-learned potential, ±2 kJ/mol)**

CCC1CCCC([N+](=O)[O-])O1 + OO -> O=[N+]([O-])C1CCCC(O)O1 + CCO: ΔH -228 kJ/mol
  broken: C-C in CCC1CCCC([N+](=O)[O-])O1 375, O-O in OO 210
  formed: C-O in O=[N+]([O-])C1CCCC(O)O1 420, C-O in CCO 393

CCC1CCCCO1 + Br -> CBr + CC1CCCCO1: ΔH 21 kJ/mol
  broken: C-C in CCC1CCCCO1 380, Br-H in Br 365
  formed: C-Br in CBr 294, C-H in CC1CCCCO1 430